Molecules relaxed and distorted, computed positions (Å). Atoms in the order of the SMILES, hydrogens last

**C[C@@H](F)[C@H]1CO1**

0.113 eV higher:
Positions:
C1 0.323 -1.554 0.420
C2 -0.583 -0.582 -0.286
F3 -1.899 -0.939 -0.070
C4 -0.391 0.827 0.223
C5 0.594 1.679 -0.383
O6 -0.797 1.858 -0.658
H7 0.124 -2.598 0.097
H8 1.361 -1.387 0.247
H9 0.123 -1.544 1.541
H10 -0.416 -0.593 -1.366
H11 -0.670 0.945 1.242
H12 1.184 1.372 -1.227
H13 1.046 2.462 0.200

Relaxed:
Positions:
C1 0.309 -1.572 0.452
C2 -0.566 -0.583 -0.279
F3 -1.896 -0.949 -0.087
C4 -0.392 0.815 0.220
C5 0.594 1.699 -0.397
O6 -0.799 1.855 -0.665
H7 0.092 -2.582 0.110
H8 1.360 -1.357 0.263
H9 0.126 -1.521 1.523
H10 -0.386 -0.601 -1.355
H11 -0.666 0.974 1.257
H12 1.180 1.337 -1.234
H13 1.042 2.489 0.192

**O=[N+]([O-])N1C[C@@H]1c1cccs1**

0.456 eV higher:
Positions:
O1 3.504 -1.357 -1.060
N2 2.271 -1.550 -0.917
O3 1.658 -2.510 -1.357
N4 1.583 -0.622 -0.169
C5 1.777 0.783 -0.616
C6 0.483 -0.029 -0.893
C7 -0.733 0.234 -0.034
C8 -0.953 -0.091 1.250
C9 -2.218 0.339 1.742
C10 -3.013 0.948 0.691
S11 -2.107 1.027 -0.756
H12 1.772 1.487 0.185
H13 2.421 0.899 -1.438
H14 0.355 -0.336 -1.905
H15 -0.205 -0.639 1.829
H16 -2.613 0.108 2.682
H17 -3.976 1.312 0.786

Relaxed:
Positions:
O1 3.494 -1.394 -1.063
N2 2.303 -1.579 -0.935
O3 1.658 -2.528 -1.326
N4 1.591 -0.611 -0.160
C5 1.747 0.762 -0.630
C6 0.476 0.008 -0.872
C7 -0.741 0.233 -0.069
C8 -0.955 -0.091 1.241
C9 -2.240 0.312 1.698
C10 -2.969 0.933 0.726
S11 -2.104 1.032 -0.749
H12 1.789 1.492 0.164
H13 2.414 0.912 -1.466
H14 0.330 -0.341 -1.886
H15 -0.220 -0.607 1.838
H16 -2.607 0.141 2.698
H17 -3.968 1.330 0.791

**CP(C)[C@@H](c1ccccc1)[N+](=O)[O-]**

Relaxed:
Positions:
C1 0.974 -1.698 2.711
P2 -0.316 -0.818 1.749
C3 0.067 0.910 2.212
C4 0.419 -0.966 0.032
C5 -0.275 -0.080 -0.969
C6 -0.003 1.279 -1.128
C7 -0.725 2.028 -2.053
C8 -1.728 1.439 -2.813
C9 -2.009 0.089 -2.650
C10 -1.284 -0.666 -1.737
N11 1.909 -0.818 0.057
O12 2.562 -1.847 -0.030
O13 2.389 0.294 0.234
H14 1.959 -1.240 2.618
H15 1.032 -2.737 2.389
H16 0.678 -1.685 3.760
H17 -0.207 1.022 3.263
H18 -0.547 1.595 1.631
H19 1.119 1.158 2.084
H20 0.276 -2.007 -0.250
H21 0.778 1.745 -0.549
H22 -0.496 3.077 -2.177
H23 -2.284 2.028 -3.528
H24 -2.785 -0.382 -3.237
H25 -1.501 -1.719 -1.618

0.502 eV higher:
Positions:
C1 0.980 -1.701 2.682
P2 -0.325 -0.774 1.710
C3 0.051 0.911 2.171
C4 0.410 -0.961 0.012
C5 -0.271 -0.124 -0.948
C6 -0.013 1.275 -1.152
C7 -0.710 2.007 -2.072
C8 -1.734 1.424 -2.839
C9 -1.982 0.047 -2.643
C10 -1.284 -0.672 -1.753
N11 1.894 -0.803 0.097
O12 2.545 -1.854 -0.043
O13 2.408 0.322 0.220
H14 1.969 -1.232 2.582
H15 1.081 -2.732 2.379
H16 0.675 -1.716 3.745
H17 -0.216 1.053 3.294
H18 -0.566 1.566 1.627
H19 1.104 1.174 2.060
H20 0.261 -1.993 -0.250
H21 0.767 1.730 -0.550
H22 -0.469 3.104 -2.188
H23 -2.292 2.026 -3.535
H24 -2.770 -0.348 -3.238
H25 -1.510 -1.727 -1.603

**C#CC[C@@H](c1ccccc1)c1ccc(N)cc1**

0.765 eV higher:
Positions:
C1 -3.915 2.175 0.134
C2 -3.197 1.293 0.407
C3 -2.254 0.160 0.559
C4 -1.010 0.179 -0.393
C5 -0.208 1.441 -0.296
C6 0.664 1.695 -1.360
C7 1.513 2.882 -1.310
C8 1.461 3.688 -0.155
C9 0.656 3.413 0.902
C10 -0.224 2.265 0.841
C11 -0.198 -1.066 -0.188
C12 -0.432 -2.198 -0.984
C13 0.366 -3.345 -0.795
C14 1.256 -3.404 0.209
N15 1.982 -4.566 0.459
C16 1.444 -2.293 1.037
C17 0.790 -1.146 0.809
H18 -4.566 2.927 -0.050
H19 -2.753 -0.818 0.431
H20 -1.899 0.154 1.606
H21 -1.426 0.116 -1.380
H22 0.697 1.100 -2.242
H23 2.187 3.079 -2.123
H24 2.155 4.562 -0.140
H25 0.623 4.021 1.756
H26 -0.882 2.114 1.649
H27 -1.118 -2.161 -1.763
H28 0.135 -4.215 -1.405
H29 2.070 -5.171 -0.341
H30 2.851 -4.493 0.879
H31 2.224 -2.362 1.798
H32 0.945 -0.257 1.442

Relaxed:
Positions:
C1 -3.937 2.170 0.148
C2 -3.174 1.259 0.351
C3 -2.233 0.162 0.565
C4 -1.031 0.197 -0.395
C5 -0.189 1.452 -0.289
C6 0.673 1.762 -1.342
C7 1.506 2.870 -1.285
C8 1.494 3.693 -0.161
C9 0.639 3.397 0.892
C10 -0.199 2.285 0.826
C11 -0.195 -1.051 -0.196
C12 -0.398 -2.174 -0.993
C13 0.327 -3.343 -0.797
C14 1.282 -3.419 0.217
N15 1.976 -4.608 0.458
C16 1.489 -2.298 1.024
C17 0.762 -1.134 0.816
H18 -4.605 2.976 -0.026
H19 -2.750 -0.788 0.423
H20 -1.882 0.166 1.599
H21 -1.434 0.164 -1.410
H22 0.692 1.120 -2.214
H23 2.164 3.094 -2.113
H24 2.141 4.557 -0.111
H25 0.615 4.032 1.766
H26 -0.868 2.086 1.652
H27 -1.132 -2.137 -1.789
H28 0.151 -4.202 -1.433
H29 2.067 -5.201 -0.349
H30 2.864 -4.478 0.913
H31 2.227 -2.339 1.814
H32 0.958 -0.271 1.439